Electron affinities of radicals, calculated (isolated molecules, 298.15 K, machine-learned potential, ±2 kJ/mol):

| radical | anion | electron affinity (kJ/mol) |
| --- | --- | --- |
| COC(=O)O[CH]C(N)=O | COC(=O)O[CH-]C(N)=O | 154.5 |
| [NH]c1ccc(C=C=CCc2ccc(Cl)cc2)cc1 | [NH-]c1ccc(C=C=CCc2ccc(Cl)cc2)cc1 | 185.1 |
| CC(C)(C)c1ccc2c([S])c[nH]c2c1 | CC(C)(C)c1ccc2c([S-])c[nH]c2c1 | 185.4 |
| [O]CC1CCN(c2ccccc2)CC1 | [O-]CC1CCN(c2ccccc2)CC1 | 199.6 |
| CC(C)(C)c1ccc2c(c1)[N]C=C2S | CC(C)(C)c1ccc2c(S)c[n-]c2c1 | 242.2 |
| Cn1cc([N]S(=O)(=O)c2ccncn2)cn1 | Cn1cc([N-]S(=O)(=O)c2ccncn2)cn1 | 292.1 |
| COC(=O)OCC([NH])=O | COC(=O)OCC([NH-])=O | 310.6 |
| [NH]C(=O)ON=Cc1cccc2ncnnc12 | [NH-]C(=O)ON=Cc1cccc2ncnnc12 | 326.5 |